Computed proton affinities (isolated molecules, 298.15 K, machine-learned potential, ±0.02 eV)

CC(=O)Nc1cc(CN)no1

| ion formed | atom | proton affinity (eV) |
| --- | --- | --- |
| CC(=O)Nc1cc(C[NH3+])no1 | N | 9.607 |
| CC(=O)Nc1cc(CN)[nH+]o1 | N | 9.591 |
| CC(=[OH+])Nc1cc(CN)no1 | O | 8.992 |

CC(C)C(Cl)CC#N

| ion formed | atom | proton affinity (eV) |
| --- | --- | --- |
| CC(C)C(Cl)CC#[NH+] | N | 8.214 |

NC(=O)C1CCC=C1CC(=O)O

| ion formed | atom | proton affinity (eV) |
| --- | --- | --- |
| NC(=[OH+])C1CCC=C1CC(=O)O | O | 9.658 |

O=C1CC(=O)N(c2ccc(F)cc2)C(=O)N1

| ion formed | atom | proton affinity (eV) |
| --- | --- | --- |
| O=C1CC(=O)N(c2ccc(F)cc2)C(=[OH+])N1 | O | 8.644 |
| O=C1CC(=[OH+])N(c2ccc(F)cc2)C(=O)N1 | O | 8.622 |
| O=C1CC(=[OH+])NC(=O)N1c1ccc(F)cc1 | O | 8.244 |

CN(C)c1cc(O)ccn1

| ion formed | atom | proton affinity (eV) |
| --- | --- | --- |
| CN(C)c1cc(O)cc[nH+]1 | N | 10.191 |
| C[NH+](C)c1cc(O)ccn1 | N | 9.713 |
| CN(C)c1cc([OH2+])ccn1 | O | 7.699 |

NC(=O)CNC(=O)OCCO

| ion formed | atom | proton affinity (eV) |
| --- | --- | --- |
| NC(=O)CNC(=[OH+])OCCO | O | 9.536 |
| NC(=[OH+])CNC(=O)OCCO | O | 9.527 |
| NC(=O)CNC(=O)OCC[OH2+] | O | 9.341 |